Bonds broken and formed, calculated (gas phase, 298.15 K, bond dissociation enthalpies in kcal/mol, ±0.5 kcal/mol)

C=C(C)COCNC(C)=O + C → C=C(C)COC + CNC(C)=O: ΔH 10.1 kcal/mol
  broken: O-C in C=C(C)COCNC(C)=O 82.9, C-H in C 104.7
  formed: O-C in C=C(C)COC 83.8, C-H in CNC(C)=O 93.7